# Reaction thermochemistry (computed, isolated molecules, 298.15 K, machine-learned potential, ±3 kJ/mol)

reaction,ΔH (kJ/mol),Gibbs energy of reaction (kJ/mol)
NC(C(=O)NCCl)[N+](=O)[O-] + Cl = CNC(=O)C(N)[N+](=O)[O-] + ClCl,122.5,118.9
CNC(=O)C(N)(Cl)[N+](=O)[O-] + Cl = CNC(=O)C(N)[N+](=O)[O-] + ClCl,113.6,110.8
CNC(=O)C(N)c1ccc(C(F)(F)F)c([N+](=O)[O-])c1 + O = CNC(=O)C(N)c1ccc(C(F)(F)F)cc1 + O[N+](=O)[O-],94.5,86.2
CNC(C)=O + NCc1ccc(C(F)(F)F)cc1 = CNC(=O)C(N)c1ccc(C(F)(F)F)cc1 + C,-26.7,-10.0